**Electron affinities of radicals (computed, isolated molecules, 298.15 K, from a machine-learned potential, ±0.03 eV)**

| radical | anion | electron affinity (eV) |
| --- | --- | --- |
| CC(=O)OC([O])=CC(=O)CCc1ccccc1 | CC(=O)OC([O-])=CC(=O)CCc1ccccc1 | 3.336 |